## Calculated tautomeric equilibria (isolated molecules, 298.15 K, ±1.7 kJ/mol)

| tautomer A | tautomer B | ΔH (A to B) (kJ/mol) | ΔG (A to B) (kJ/mol) |
| --- | --- | --- | --- |
| COCC(N)C[N+](=O)[O-] | COCC(N)C=[N+]([O-])O | 52.2 | 52.1 |
| CSCC(N)CC(=O)O | CSCC(N)C=C(O)O | 81.5 | 80.6 |
| CSCC(N)C[N+](=O)[O-] | CSCC(N)C=[N+]([O-])O | 51.1 | 51.0 |
| N#CCC(N)CC(=O)O | N#CCC(N)C=C(O)O | 83.0 | 84.7 |